Conformers, calculated (isolated molecules, atoms numbered as in the SMILES, hydrogens last, ±0.004 eV)

C=CO[C@H](N)/C=C/[C@@H]1CO1

conformer	shape	ΔE (eV)
1	C1-C2-O3-C4 -2°; C2-O3-C4-N5 -74°; O3-C4-N5-H15 -64°; O3-C4-C6-C7 -3°; C6-C7-C8-C9 71°	0.000
2	C1-C2-O3-C4 -3°; C2-O3-C4-N5 -74°; O3-C4-N5-H15 -59°; O3-C4-C6-C7 142°; C6-C7-C8-C9 69°	0.002
3	C1-C2-O3-C4 -4°; C2-O3-C4-N5 -158°; O3-C4-N5-H15 60°; O3-C4-C6-C7 143°; C6-C7-C8-C9 69°	0.017
4	C1-C2-O3-C4 -2°; C2-O3-C4-N5 -74°; O3-C4-N5-H15 -64°; O3-C4-C6-C7 -118°; C6-C7-C8-C9 71°	0.047
5	C1-C2-O3-C4 178°; C2-O3-C4-N5 -168°; O3-C4-N5-H15 -64°; O3-C4-C6-C7 -118°; C6-C7-C8-C9 69°	0.082

C=CO[C@H](N)/C=C\CN

conformer	shape	ΔE (eV)
1	C1-C2-O3-C4 -3°; C2-O3-C4-N5 -164°; O3-C4-N5-H14 51°; O3-C4-C6-C7 -169°; C6-C7-C8-N9 5°; hydrogen bond N9-H···N5 2.28 Å	0.000
2	C1-C2-O3-C4 -2°; C2-O3-C4-N5 -73°; O3-C4-N5-H14 -69°; O3-C4-C6-C7 -167°; C6-C7-C8-N9 136°	0.013
3	C1-C2-O3-C4 -2°; C2-O3-C4-N5 -160°; O3-C4-N5-H14 -66°; O3-C4-C6-C7 -134°; C6-C7-C8-N9 133°	0.025
4	C1-C2-O3-C4 -3°; C2-O3-C4-N5 -162°; O3-C4-N5-H14 52°; O3-C4-C6-C7 -137°; C6-C7-C8-N9 -121°	0.031
5	C1-C2-O3-C4 -1°; C2-O3-C4-N5 -75°; O3-C4-N5-H14 54°; O3-C4-C6-C7 -131°; C6-C7-C8-N9 120°	0.040

C=CO[C@H](N)/C=C/Cl

conformer	shape	ΔE (eV)
1	C1-C2-O3-C4 -3°; C2-O3-C4-N5 -74°; O3-C4-N5-H13 -57°; O3-C4-C6-C7 144°	0.000
2	C1-C2-O3-C4 -11°; C2-O3-C4-N5 -155°; O3-C4-N5-H13 57°; O3-C4-C6-C7 3°	0.009
3	C1-C2-O3-C4 155°; C2-O3-C4-N5 -73°; O3-C4-N5-H13 -55°; O3-C4-C6-C7 144°	0.046
4	C1-C2-O3-C4 158°; C2-O3-C4-N5 -74°; O3-C4-N5-H13 61°; O3-C4-C6-C7 -3°	0.046
5	C1-C2-O3-C4 -1°; C2-O3-C4-N5 -159°; O3-C4-N5-H13 57°; O3-C4-C6-C7 -125°	0.066

C=CO[C@H](N)/C=C/OC(C)=O

conformer	shape	ΔE (eV)
1	C1-C2-O3-C4 -3°; C2-O3-C4-N5 -74°; O3-C4-N5-H16 61°; O3-C4-C6-C7 142°; C6-C7-O8-C9 176°	0.000
2	C1-C2-O3-C4 -3°; C2-O3-C4-N5 -159°; O3-C4-N5-H16 -59°; O3-C4-C6-C7 142°; C6-C7-O8-C9 175°	0.012
3	C1-C2-O3-C4 -167°; C2-O3-C4-N5 -157°; O3-C4-N5-H16 -64°; O3-C4-C6-C7 4°; C6-C7-O8-C9 179°	0.046
4	C1-C2-O3-C4 -1°; C2-O3-C4-N5 -158°; O3-C4-N5-H16 -64°; O3-C4-C6-C7 -123°; C6-C7-O8-C9 -179°	0.050
5	C1-C2-O3-C4 -172°; C2-O3-C4-N5 -166°; O3-C4-N5-H16 -65°; O3-C4-C6-C7 -115°; C6-C7-O8-C9 -177°	0.071